## Acidities of CS(=O)(=O)c1ccc(C2CC2)nn1, computed (isolated molecules, 298.15 K, machine-learned potential, ±0.6 kcal/mol)

| ion formed | atom | deprotonation enthalpy (kcal/mol) |
| --- | --- | --- |
| [CH2-]S(=O)(=O)c1ccc(C2CC2)nn1 | C | 361.9 |